**Computed conformers (gas phase, atoms numbered as in the SMILES, hydrogens last, ±0.004 eV)**

C[C@H](/C(=N/O)c1cccc(F)c1)[C@H]1CNc2nn(/C=N\O)nc2C1

conformer: shape, ΔE (eV)
- 1: C1-C2-C3-N4 -9°; C3-N4-O5-H29 -177°; C2-C3-C6-C7 125°; C1-C2-C13-C14 -57°; N17-N18-C19-N20 180°; hydrogen bond O21-H···N22 1.81 Å, 0.000
- 2: C1-C2-C3-N4 -94°; C3-N4-O5-H29 177°; C2-C3-C6-C7 -123°; C1-C2-C13-C14 -174°; N17-N18-C19-N20 0°; hydrogen bond O21-H···N17 1.81 Å, 0.003
- 3: C1-C2-C3-N4 -11°; C3-N4-O5-H29 -177°; C2-C3-C6-C7 -52°; C1-C2-C13-C14 -58°; N17-N18-C19-N20 179°; hydrogen bond O21-H···N22 1.81 Å, 0.004
- 4: C1-C2-C3-N4 -62°; C3-N4-O5-H29 -177°; C2-C3-C6-C7 -44°; C1-C2-C13-C14 -179°; N17-N18-C19-N20 178°; hydrogen bond O21-H···N22 1.81 Å, 0.033
- 5: C1-C2-C3-N4 -123°; C3-N4-O5-H29 177°; C2-C3-C6-C7 -121°; C1-C2-C13-C14 -73°; N17-N18-C19-N20 0°; hydrogen bond O21-H···N17 1.81 Å, 0.062

C[C@H](/C(=N/O)c1cccc(F)c1)[C@@H]1CNc2nn(/C=N/O)nc2C1

- 1: C1-C2-C3-N4 -54°; C3-N4-O5-H29 -175°; C2-C3-C6-C7 -43°; C1-C2-C13-C14 -54°; N17-N18-C19-N20 1°, 0.000
- 2: C1-C2-C3-N4 -14°; C3-N4-O5-H29 -176°; C2-C3-C6-C7 121°; C1-C2-C13-C14 53°; N17-N18-C19-N20 0°, 0.001
- 3: C1-C2-C3-N4 -14°; C3-N4-O5-H29 -176°; C2-C3-C6-C7 120°; C1-C2-C13-C14 54°; N17-N18-C19-N20 -179°, 0.021
- 4: C1-C2-C3-N4 -35°; C3-N4-O5-H29 -175°; C2-C3-C6-C7 -49°; C1-C2-C13-C14 -177°; N17-N18-C19-N20 0°, 0.024
- 5: C1-C2-C3-N4 -96°; C3-N4-O5-H29 176°; C2-C3-C6-C7 -123°; C1-C2-C13-C14 -54°; N17-N18-C19-N20 0°, 0.030

C[C@H](/C(=N\O)c1cccc(F)c1)[C@H]1CNc2nn(/C=N/O)nc2C1

- 1: C1-C2-C3-N4 -74°; C3-N4-O5-H29 180°; C2-C3-C6-C7 -139°; C1-C2-C13-C14 161°; N17-N18-C19-N20 0°, 0.000
- 2: C1-C2-C3-N4 -69°; C3-N4-O5-H29 177°; C2-C3-C6-C7 153°; C1-C2-C13-C14 161°; N17-N18-C19-N20 178°, 0.045
- 3: C1-C2-C3-N4 -66°; C3-N4-O5-H29 179°; C2-C3-C6-C7 -32°; C1-C2-C13-C14 178°; N17-N18-C19-N20 1°, 0.072
- 4: C1-C2-C3-N4 135°; C3-N4-O5-H29 -179°; C2-C3-C6-C7 -52°; C1-C2-C13-C14 173°; N17-N18-C19-N20 0°, 0.075
- 5: C1-C2-C3-N4 -70°; C3-N4-O5-H29 -178°; C2-C3-C6-C7 -144°; C1-C2-C13-C14 174°; N17-N18-C19-N20 -1°, 0.080

C[C@H](/C(=N/O)c1cnc(B(O)O)cn1)S(C)(=O)=O

- 1: C1-C2-C3-N4 -28°; C3-N4-O5-H23 -174°; C2-C3-C6-C7 139°; N8-C9-B10-O11 -1°; C9-B10-O11-H25 0°; hydrogen bond O11-H···N8 2.28 Å, 0.000
- 2: C1-C2-C3-N4 -22°; C3-N4-O5-H23 -178°; C2-C3-C6-C7 138°; N8-C9-B10-O11 -1°; C9-B10-O11-H25 0°; hydrogen bond O11-H···N8 2.28 Å, 0.051
- 3: C1-C2-C3-N4 113°; C3-N4-O5-H23 180°; C2-C3-C6-C7 -118°; N8-C9-B10-O11 0°; C9-B10-O11-H25 0°; hydrogen bond O11-H···N8 2.28 Å, 0.099
- 4: C1-C2-C3-N4 -30°; C3-N4-O5-H23 -175°; C2-C3-C6-C7 140°; N8-C9-B10-O11 2°; C9-B10-O11-H25 -180°, 0.334
- 5: C1-C2-C3-N4 -51°; C3-N4-O5-H23 177°; C2-C3-C6-C7 -145°; N8-C9-B10-O11 3°; C9-B10-O11-H25 -180°, 0.416

C[C@H](/C(=N\O)c1cnc(B(O)O)cn1)S(C)(=O)=O

- 1: C1-C2-C3-N4 -41°; C3-N4-O5-H23 177°; C2-C3-C6-C7 154°; N8-C9-B10-O11 0°; C9-B10-O11-H25 0°; hydrogen bond O11-H···N8 2.28 Å, 0.000
- 2: C1-C2-C3-N4 97°; C3-N4-O5-H23 178°; C2-C3-C6-C7 -153°; N8-C9-B10-O11 180°; C9-B10-O11-H25 -180°; hydrogen bond O12-H···N8 2.29 Å, 0.018
- 3: C1-C2-C3-N4 138°; C3-N4-O5-H23 -175°; C2-C3-C6-C7 -134°; N8-C9-B10-O11 0°; C9-B10-O11-H25 0°; hydrogen bond O11-H···N8 2.28 Å, 0.024
- 4: C1-C2-C3-N4 145°; C3-N4-O5-H23 -175°; C2-C3-C6-C7 -61°; N8-C9-B10-O11 0°; C9-B10-O11-H25 0°; hydrogen bond O11-H···N8 2.27 Å, 0.087

C[C@](C(=O)CCO)(/C(=N/O)c1cccnc1B(O)O)c1nccs1

- 1: C1-C2-C3-O4 -71°; C2-C3-C5-C6 -174°; C3-C5-C6-O7 64°; C5-C6-O7-H32 -71°; C1-C2-C8-N9 155°; hydrogen bond O7-H···O4 2.24 Å; hydrogen bond O18-H···O4 1.93 Å; hydrogen bond O19-H···N15 2.10 Å, 0.000
- 2: C1-C2-C3-O4 65°; C2-C3-C5-C6 -112°; C3-C5-C6-O7 171°; C5-C6-O7-H32 65°; C1-C2-C8-N9 36°; hydrogen bond O19-H···N15 2.19 Å, 0.334